# Computed electron affinities of radicals (isolated molecules, 298.15 K, ±2 kJ/mol)

radical: anion | electron affinity (kJ/mol)
CCCCC[CH]S(C)(=O)=O: CCCCC[CH-]S(C)(=O)=O | 193.4
CCCCCC[S]: CCCCCC[S-] | 194.7
[CH2]S(=O)(=O)CCCCCC: [CH2-]S(=O)(=O)CCCCCC | 213.6